Conformers (calculated, gas phase, atoms numbered as in the SMILES, hydrogens last, ±0.004 eV)

**C[S@](=O)[C@@H]1C[C@H]1/C=C\CO**

| conformer | shape | ΔE (eV) |
| --- | --- | --- |
| 1 | C1-S2-C4-C5 -99°; C5-C6-C7-C8 145°; C7-C8-C9-O10 32°; C8-C9-O10-H22 -106°; hydrogen bond O10-H···O3 1.87 Å | 0.000 |
| 2 | C1-S2-C4-C5 -99°; C5-C6-C7-C8 145°; C7-C8-C9-O10 -82°; C8-C9-O10-H22 116°; hydrogen bond O10-H···O3 1.87 Å | 0.005 |
| 3 | C1-S2-C4-C5 180°; C5-C6-C7-C8 -178°; C7-C8-C9-O10 -56°; C8-C9-O10-H22 94°; hydrogen bond O10-H···O3 1.99 Å | 0.023 |

**C/C(=C/C(C)C)B(O)O**

| conformer | shape | ΔE (eV) |
| --- | --- | --- |
| 1 | C2-C3-C4-C5 -114°; C1-C2-B7-O8 -174°; C2-B7-O8-H21 179°; C2-B7-O9-H22 1° | 0.000 |
| 2 | C2-C3-C4-C5 -133°; C1-C2-B7-O8 145°; C2-B7-O8-H21 -2°; C2-B7-O9-H22 178° | 0.012 |

**C/C(=C\C(C)C)B(O)O**

| conformer | shape | ΔE (eV) |
| --- | --- | --- |
| 1 | C2-C3-C4-C5 120°; C1-C2-B7-O8 180°; C2-B7-O8-H21 -180°; C2-B7-O9-H22 0° | 0.000 |
| 2 | C2-C3-C4-C5 119°; C1-C2-B7-O8 -178°; C2-B7-O8-H21 0°; C2-B7-O9-H22 -180° | 0.003 |
| 3 | C2-C3-C4-C5 -121°; C1-C2-B7-O8 180°; C2-B7-O8-H21 0°; C2-B7-O9-H22 0° | 0.106 |